Calculated reaction enthalpies from bond strengths (gas phase, 298.15 K, bond dissociation enthalpies in kJ/mol, ±2 kJ/mol)

C#Cc1nc(CC)co1 + chlorine, ClCl → hydrogen chloride, Cl + C#Cc1nc(CC)c(Cl)o1: ΔH -108 kJ/mol
  broken: H-C in C#Cc1nc(CC)co1 507, Cl-Cl in chlorine, ClCl 242
  formed: H-Cl in hydrogen chloride, Cl 431, C-Cl in C#Cc1nc(CC)c(Cl)o1 426

NCC(O)CBr + chlorine, ClCl → OC(CCl)CBr + NCl: ΔH -2 kJ/mol
  broken: C-N in NCC(O)CBr 368, Cl-Cl in chlorine, ClCl 242
  formed: C-Cl in OC(CCl)CBr 356, N-Cl in NCl 256